Isomers, computed (isolated molecules, 298.15 K)

C9H10N2O (±0.9 kJ/mol)

| isomer | relative enthalpy (kJ/mol) |
| --- | --- |
| CC(=O)N[C@H]1C=C[C@H](C#N)C=C1 | 1.8 |
| CC(=O)N[C@H]1C=C[C@@H](C#N)C=C1 | 0.0 |

C11H19NSSi (±3 kJ/mol)

| isomer | relative enthalpy (kJ/mol) |
| --- | --- |
| CN(/C=C/[Si](C)(C)C)Cc1cccs1 | 110.9 |
| CNC[Si](C)(C)Cc1cccc(S)c1 | 59.3 |
| C[Si](C)(C)CSCc1ccc(N)cc1 | 0.0 |

C13H21N3O4S (±4 kJ/mol)

| isomer | relative enthalpy (kJ/mol) |
| --- | --- |
| O=C[C@@]1(S(=O)(=O)c2nc[nH]n2)CCCCC[C@H]1CCCO | 22.2 |
| COc1c[nH]c(S(=O)(=O)N[C@@H]2C[C@H]3CCCCO[C@H]3N2)c1 | 0.0 |